# Proton affinities of CC(=O)NC1CC(C(C)C)C(=O)O1 (computed, isolated molecules, 298.15 K, ±0.6 kcal/mol)

ion formed,atom,proton affinity (kcal/mol)
CC(=[OH+])NC1CC(C(C)C)C(=O)O1,O,212.6
CC(=O)NC1CC(C(C)C)C(=[OH+])O1,O,209.7